Calculated geometry (isolated molecules, Å, at the energy minimum)

24
C7H14O3
H -1.67 0.50 1.86
H -0.52 1.87 1.61
H 3.86 -0.36 0.00
C -1.70 -0.26 -2.01
H -0.76 -0.00 -2.51
C 2.49 -0.72 1.69
H 1.80 1.30 1.73
H -2.96 0.84 -3.40
H 2.51 -0.97 2.75
H 1.51 0.43 0.20
C -1.44 -0.41 -0.53
H -2.00 -1.24 -2.39
H -3.70 0.53 -1.83
H -0.71 -1.19 -0.33
H 4.58 -1.35 1.37
H -2.46 1.76 -1.98
O 0.24 -0.04 1.76
H -2.37 -0.66 -0.00
C -0.77 0.83 1.34
C 1.52 0.34 1.29
O -0.96 0.84 -0.04
C 3.69 -0.95 0.90
C -2.76 0.78 -2.33
O 2.58 -1.85 0.83

Structure: CCCOCOC[C@@H]1CO1

20
C9H9NO
H 0.03 -0.24 3.65
H 1.44 1.33 -3.53
C -0.49 0.76 0.89
H 0.92 2.58 -1.44
C 0.85 -0.58 -2.77
H 0.86 -0.76 1.41
N -1.02 -1.16 2.06
H -1.53 0.87 0.59
H -1.98 -1.13 1.74
C 1.06 0.79 -2.67
H 0.24 -2.41 -1.77
C -0.79 -0.01 2.97
C 0.11 -0.64 -0.53
C 0.77 1.51 -1.49
C 0.37 -1.34 -1.69
O -0.36 1.20 2.22
H 1.08 -1.07 -3.70
C -0.14 -0.70 0.98
C 0.28 0.76 -0.45
H -1.70 0.22 3.52

Structure: c1ccc2c(c1)[C@@H]1NCO[C@@H]21